Bond dissociation enthalpies (calculated, isolated molecules, 298.15 K, ±2 kJ/mol)

**CC(C)c1cnsc1**

bond: radicals formed, bond dissociation enthalpy (kJ/mol)
C-H: CC(C)c1[c]snc1 + [H] (hydrogen atom), 488.7
C-H: CC(C)c1[c]nsc1 + [H] (hydrogen atom), 459.6
C-C: C[CH]C (isopropyl radical) + [c]1cnsc1, 437.3
C-H: [CH2]C(C)c1cnsc1 + [H] (hydrogen atom), 426.0
C-H: C[C](C)c1cnsc1 + [H] (hydrogen atom), 363.8
C-C: [CH3] (methyl radical) + C[CH]c1cnsc1, 323.8

**COC(=O)c1ccc(NC(C)=O)o1**

C-H: COC(=O)c1c[c]c(NC(C)=O)o1 + [H] (hydrogen atom), 509.6
C-H: COC(=O)c1[c]cc(NC(C)=O)o1 + [H] (hydrogen atom), 504.1
C-N: COC(=O)c1cc[c]o1 + CC([NH])=O, 496.1
C-C: CO[C]=O + CC(=O)Nc1cc[c]o1, 485.3
C-H: [CH2]OC(=O)c1ccc(NC(C)=O)o1 + [H] (hydrogen atom), 414.4
C-O: C[O] (methoxy radical) + CC(=O)Nc1ccc([C]=O)o1, 414.1
C-H: [CH2]C(=O)Nc1ccc(C(=O)OC)o1 + [H] (hydrogen atom), 408.6
C-C: COC(=O)c1ccc(N[C]=O)o1 + [CH3] (methyl radical), 376.5
C-O: [CH3] (methyl radical) + CC(=O)Nc1ccc(C([O])=O)o1, 369.5
N-H: COC(=O)c1ccc([N]C(C)=O)o1 + [H] (hydrogen atom), 366.3
C-N: COC(=O)c1ccc([NH])o1 + C[C]=O (acetyl radical), 303.1

**COC(C)(O)C(F)(F)F**

C-F: COC(C)(O)[C](F)F + [F] (fluorine atom), 533.5
O-H: COC(C)([O])C(F)(F)F + [H] (hydrogen atom), 459.5
C-H: [CH2]C(O)(OC)C(F)(F)F + [H] (hydrogen atom), 434.6
C-O: CO[C](C)C(F)(F)F + [OH] (hydroxyl radical), 413.9
C-H: [CH2]OC(C)(O)C(F)(F)F + [H] (hydrogen atom), 407.5
C-C: CO[C](C)O + F[C](F)F, 393.5
C-C: CO[C](O)C(F)(F)F + [CH3] (methyl radical), 375.9
C-O: C[O] (methoxy radical) + C[C](O)C(F)(F)F, 365.3
C-O: [CH3] (methyl radical) + CC([O])(O)C(F)(F)F, 359.7

**CC(C)=N**

C-H: [CH2]C(C)=N + [H] (hydrogen atom), 391.1
N-H: CC(C)=[N] + [H] (hydrogen atom), 377.5
C-C: [CH3] (methyl radical) + C[C]=N, 371.1

**CS(=O)(=O)C1CCN([N+](=O)[O-])C1**

C-H: [CH2]S(=O)(=O)C1CCN([N+](=O)[O-])C1 + [H] (hydrogen atom), 439.0
C-H: CS(=O)(=O)[C]1CCN([N+](=O)[O-])C1 + [H] (hydrogen atom), 410.7
C-H: CS(=O)(=O)C1[CH]CN([N+](=O)[O-])C1 + [H] (hydrogen atom), 410.7
C-H: CS(=O)(=O)C1[CH]N([N+](=O)[O-])CC1 + [H] (hydrogen atom), 386.1
C-H: CS(=O)(=O)C1C[CH]N([N+](=O)[O-])C1 + [H] (hydrogen atom), 385.7
C-S: [CH3] (methyl radical) + O=[N+]([O-])N1CCC([S](=O)=O)C1, 302.7
C-S: C[S](=O)=O + O=[N+]([O-])N1C[CH]CC1, 286.1
N-N: CS(=O)(=O)C1CC[N]C1 + O=[N+][O-], 188.0

**C=CN1CCN(O)CC1**

C-H: [CH]=CN1CCN(O)CC1 + [H] (hydrogen atom), 470.3
C-H: C=[C]N1CCN(O)CC1 + [H] (hydrogen atom), 449.2
C-N: [CH]=C (vinyl radical) + ON1CC[N]CC1, 404.6
C-H: C=CN1C[CH]N(O)CC1 + [H] (hydrogen atom), 403.2
C-H: C=CN1[CH]CN(O)CC1 + [H] (hydrogen atom), 388.1
O-H: C=CN1CCN([O])CC1 + [H] (hydrogen atom), 316.5
N-O: C=CN1CC[N]CC1 + [OH] (hydroxyl radical), 266.4

**C=Cc1cc(C(C)C)nc(SC)n1**

C-H: C=Cc1[c]c(C(C)C)nc(SC)n1 + [H] (hydrogen atom), 479.7
C-C: [CH]=C (vinyl radical) + CSc1n[c]cc(C(C)C)n1, 470.9
C-H: [CH]=Cc1cc(C(C)C)nc(SC)n1 + [H] (hydrogen atom), 467.3
C-H: C=[C]c1cc(C(C)C)nc(SC)n1 + [H] (hydrogen atom), 464.9
C-H: [CH2]C(C)c1cc(C=C)nc(SC)n1 + [H] (hydrogen atom), 429.1
C-C: C=Cc1c[c]nc(SC)n1 + C[CH]C (isopropyl radical), 412.8
C-H: [CH2]Sc1nc(C=C)cc(C(C)C)n1 + [H] (hydrogen atom), 396.8
C-H: C=Cc1cc([C](C)C)nc(SC)n1 + [H] (hydrogen atom), 362.5
C-S: C=Cc1cc(C(C)C)n[c]n1 + C[S], 360.9
C-C: C=Cc1cc([CH]C)nc(SC)n1 + [CH3] (methyl radical), 326.2
C-S: C=Cc1cc(C(C)C)nc([S])n1 + [CH3] (methyl radical), 321.9

**CC(=O)NC1CCC(=O)C(F)C1**

N-H: CC(=O)[N]C1CCC(=O)C(F)C1 + [H] (hydrogen atom), 452.4
C-F: CC(=O)NC1C[CH]C(=O)CC1 + [F] (fluorine atom), 433.7
C-H: CC(=O)NC1[CH]C(F)C(=O)CC1 + [H] (hydrogen atom), 421.1
C-H: CC(=O)NC1[CH]CC(=O)C(F)C1 + [H] (hydrogen atom), 420.2
C-H: [CH2]C(=O)NC1CCC(=O)C(F)C1 + [H] (hydrogen atom), 411.8
C-N: C[C]=O (acetyl radical) + [NH]C1CCC(=O)C(F)C1, 408.3
C-N: CC([NH])=O + O=C1CC[CH]CC1F, 405.1
C-H: CC(=O)N[C]1CCC(=O)C(F)C1 + [H] (hydrogen atom), 401.5
C-H: CC(=O)NC1C[CH]C(=O)C(F)C1 + [H] (hydrogen atom), 384.1
C-H: CC(=O)NC1CCC(=O)[C](F)C1 + [H] (hydrogen atom), 375.0
C-C: [CH3] (methyl radical) + O=[C]NC1CCC(=O)C(F)C1, 371.7